Bonds broken and formed (computed, gas phase, 298.15 K, bond dissociation enthalpies in kcal/mol, from a machine-learned potential, ±0.5 kcal/mol):

C=CC=CC=CC1CC1 + ClCl -> ClC=CC1CC1 + C=CC=CCl; broken C-C in C=CC=CC=CC1CC1 117.6, Cl-Cl in ClCl 57.8; formed C-Cl in ClC=CC1CC1 96.0, C-Cl in C=CC=CCl 95.9; ΔH 175.4 - 191.9 = -16.5 kcal/mol